Conformers (computed, isolated molecules, atoms numbered as in the SMILES, hydrogens last, from a machine-learned potential, ±0.4 kJ/mol):

NCc1cc(C(F)(F)F)n[nH]1:

conformer: shape, energy above the lowest (kJ/mol)
1: H12-N1-C2-C3 166°; N1-C2-C3-C4 154°; C4-C5-C6-F7 -5°, 0.0
2: H12-N1-C2-C3 58°; N1-C2-C3-C4 86°; C4-C5-C6-F7 114°, 10.8
3: H12-N1-C2-C3 67°; N1-C2-C3-C4 28°; C4-C5-C6-F7 8°, 11.1

FCC/N=C/Cl:

1: F1-C2-C3-N4 -69°; C2-C3-N4-C5 110°, 0.0
2: F1-C2-C3-N4 -180°; C2-C3-N4-C5 -178°, 9.4

FCC/N=C\Cl:

1: F1-C2-C3-N4 -67°; C2-C3-N4-C5 116°, 0.0
2: F1-C2-C3-N4 180°; C2-C3-N4-C5 -180°, 0.4
3: F1-C2-C3-N4 66°; C2-C3-N4-C5 88°, 4.4

COC(=O)c1oc(C#N)cc1OC:

1: C1-O2-C3-O4 0°; O2-C3-C5-O6 0°; C10-C11-O12-C13 0°, 0.0
2: C1-O2-C3-O4 0°; O2-C3-C5-O6 180°; C10-C11-O12-C13 -1°, 0.2
3: C1-O2-C3-O4 -1°; O2-C3-C5-O6 -12°; C10-C11-O12-C13 151°, 0.6